A distorted molecule: computed positions (Å) and forces (kcal/mol/Å, ±0.2); atoms in the order of the SMILES, hydrogens last

COCCN(C)/C=C\C#N

Energy above the relaxed shape: 15.0 kcal/mol

atom  x (Å)   y (Å)   z (Å)   Fx (kcal/mol/Å)  Fy (kcal/mol/Å)  Fz (kcal/mol/Å)
C1    2.401   0.535   1.831   -64.2            13.9             -10.5
O2    1.598   0.773   0.641   19.2             -6.8             25.3
C3    0.238   0.755   0.985   -17.2            -33.0            -14.6
C4    -0.554  0.996   -0.313  18.7             -32.2            9.5
N5    -0.464  -0.154  -1.253  56.3             91.3             9.7
C6    0.671   -0.130  -2.165  -8.3             67.1             -18.5
C7    -1.178  -1.193  -1.101  -57.6            -124.1           -25.3
C8    -2.186  -1.577  -0.224  38.0             4.9              -43.9
C9    -2.606  -0.830  0.844   -5.9             -0.7             15.3
N10   -2.941  -0.284  1.802   -10.1            18.9             23.4
H11   2.109   -0.397  2.282   -1.3             -11.4            4.4
H12   3.383   0.527   1.546   55.2             -2.4             -17.8
H13   2.236   1.335   2.544   -1.3             4.2              4.2
H14   -0.067  -0.242  1.460   9.4              27.5             -14.3
H15   -0.002  1.533   1.689   -3.0             10.9             10.0
H16   -0.152  1.860   -0.798  5.5              11.2             -9.3
H17   -1.573  1.165   -0.067  -19.9            2.8              2.1
H18   1.626   -0.076  -1.666  3.2              -10.4            10.1
H19   0.640   0.881   -2.742  -3.3             -39.2            16.1
H20   0.615   -0.927  -2.871  -1.0             -13.7            -8.0
H21   -0.976  -1.991  -1.915  -6.4             29.5             33.5
H22   -2.613  -2.539  -0.386  -5.9             -8.4             -1.4